## Calculated reaction thermochemistry (gas phase, 298.15 K, ±2 kJ/mol)

reaction: type, ΔH (kJ/mol), ΔG (kJ/mol)
- CC(CN)P(C)CCl + Cl -> CC(CN)P(C)C + ClCl: reverse of the chlorination of a saturated carbon, 115.6, 113.3
- O=[N+]([O-])c1c(F)cccc1Br + O -> Fc1cccc(Br)c1 + O[N+](=O)[O-]: reverse of the nitration of the aromatic ring with nitric acid, 79.3, 74.8
- NC(Cl)C(O)CC(F)(F)F + Cl -> NCC(O)CC(F)(F)F + ClCl: reverse of the chlorination of a saturated carbon, 145.1, 141.7
- NCCl + O=C(O)OCF -> O=C(NCCl)OCF + O: reverse of the hydrolysis of the C(=O)-N bond, -21.4, -17.0
- NCNS(=O)(=O)C(S)Cl + Cl -> NCNS(=O)(=O)CS + ClCl: reverse of the chlorination of a saturated carbon, 98.4, 94.8
- OCCC(O)CCCl -> C=CC(O)CCO + Cl: reverse of the addition of hydrogen chloride to the C=C bond, 66.7, 21.5
- CS + CSC(C)=O -> CSC(=O)CS + C: reverse of the exchange of groups with methane, -6.6, 4.0
- O=C1OC(=O)C(Cl)C1S -> O=C1C=C(S)C(=O)O1 + Cl: reverse of the addition of hydrogen chloride to the C=C bond, 3.7, -39.4
- O=C1NC(=O)C(Cl)(Br)N1 + Cl -> O=C1NC(=O)C(Br)N1 + ClCl: reverse of the chlorination of a saturated carbon, 99.3, 97.1
- C#CC + CCCCN -> C#CC(C)CCN + C: reverse of the exchange of groups with methane, -16.4, -9.7
- NC(Br)COCCCO -> NC=COCCCO + Br: reverse of the addition of hydrogen bromide to the C=C bond, 56.3, 10.5
- C=CCOC(C#N)CCBr -> C=CCOC(C#N)C=C + Br: reverse of the addition of hydrogen bromide to the C=C bond, 78.7, 34.3